Calculated positions (nm), relaxed positions (nm), forces (kJ/mol/nm, ±9) and work on the way back, half of force times distance (kJ/mol), distorted molecules. Atoms in the order of the SMILES, hydrogens last

COC(=O)/C=C/C=C/C=C/c1ccc(Cl)cc1

atom x y z x0 y0 z0 Fx Fy Fz work
C1 -0.1275 -0.0062 -0.7338 -0.1275 -0.0062 -0.7338 -3 -4 17 0.0
O2 -0.1086 0.0548 -0.6057 -0.1086 0.0548 -0.6057 -6 0 -15 0.0
C3 -0.0836 -0.0322 -0.5062 -0.0836 -0.0322 -0.5062 3 10 8 0.0
O4 -0.0766 -0.1516 -0.5227 -0.0766 -0.1516 -0.5227 -1 -9 -1 0.0
C5 -0.0664 0.0381 -0.3779 -0.0664 0.0381 -0.3779 6 -16 -25 0.0
C6 -0.0402 -0.0314 -0.2660 -0.0402 -0.0314 -0.2660 0 19 16 0.0
C7 -0.0222 0.0282 -0.1361 -0.0222 0.0282 -0.1361 6 -31 11 0.0
C8 0.0024 -0.0451 -0.0253 0.0024 -0.0451 -0.0253 -1 1 -16 0.0
C9 0.0201 0.0110 0.1062 0.0201 0.0110 0.1062 -1 3 0 0.0
C10 0.0436 -0.0650 0.2149 0.0436 -0.0650 0.2149 12 -38 21 0.0
C11 0.0621 -0.0183 0.3520 0.0621 -0.0183 0.3520 35 15 290 0.0
C12 0.0570 0.1169 0.3885 0.0570 0.1169 0.3885 -5 18 -64 0.0
C13 0.0747 0.1562 0.5201 0.0747 0.1562 0.5201 19 -234 3 0.0
C14 0.0978 0.0599 0.6177 0.0978 0.0599 0.6177 196 -1669 404 0.0
Cl15 0.1194 0.1090 0.7822 0.1194 0.1090 0.7822 7 185 117 0.0
C16 0.1050 -0.0806 0.5912 0.1035 -0.0747 0.5850 -1158 4684 -4954 30.0
C17 0.0856 -0.1126 0.4526 0.0856 -0.1126 0.4526 296 -398 1643 0.0
H18 -0.2116 -0.0750 -0.7307 -0.2116 -0.0750 -0.7307 6 -1 -2 0.0
H19 -0.1471 0.0754 -0.8023 -0.1471 0.0754 -0.8023 0 10 -5 0.0
H20 -0.0382 -0.0607 -0.7633 -0.0382 -0.0607 -0.7633 -2 3 7 0.0
H21 -0.0759 0.1458 -0.3780 -0.0759 0.1458 -0.3780 1 9 2 0.0
H22 -0.0322 -0.1392 -0.2741 -0.0322 -0.1392 -0.2741 -4 -13 0 0.0
H23 -0.0292 0.1361 -0.1283 -0.0292 0.1361 -0.1283 -7 16 -1 0.0
H24 0.0091 -0.1530 -0.0346 0.0091 -0.1530 -0.0346 2 4 5 0.0
H25 0.0133 0.1189 0.1147 0.0133 0.1189 0.1147 -2 5 1 0.0
H26 0.0496 -0.1725 0.2012 0.0496 -0.1725 0.2012 -2 12 3 0.0
H27 0.0389 0.1927 0.3136 0.0389 0.1927 0.3136 3 -12 15 0.0
H28 0.0706 0.2606 0.5477 0.0706 0.2606 0.5477 7 -46 32 0.0
H29 0.1215 -0.1483 0.6620 0.1215 -0.1483 0.6620 617 -2516 2637 0.0
H30 0.0900 -0.2176 0.4266 0.0900 -0.2176 0.4266 -25 -6 -148 0.0

Sum of the work: 30.0 kJ/mol. Energy above the relaxed shape: 28.8 kJ/mol

C#CC(=C)/C=C\S(C)(=O)=O

atom x y z x0 y0 z0 Fx Fy Fz work
C1 0.0016 -0.3440 -0.0800 0.0016 -0.3440 -0.0800 18 32 19 0.0
C2 0.0439 -0.2339 -0.0542 0.0439 -0.2339 -0.0542 -23 -20 -1 0.0
C3 0.0902 -0.1008 -0.0281 0.0902 -0.1008 -0.0281 11 -86 -213 0.0
C4 0.1650 -0.0727 0.0799 0.1650 -0.0727 0.0799 14 35 -20 0.0
C5 0.0556 -0.0016 -0.1319 0.0556 -0.0016 -0.1319 483 -1060 -3278 0.0
C6 0.0051 0.1214 -0.1179 0.0051 0.1214 -0.1179 70 -136 -262 0.0
S7 -0.0429 0.2034 0.0310 -0.0429 0.2034 0.0310 -37 -17 56 0.0
C8 -0.1548 0.0918 0.1095 -0.1548 0.0918 0.1095 31 -6 30 0.0
O9 -0.1180 0.3178 -0.0114 -0.1180 0.3178 -0.0114 20 -6 -10 0.0
O10 0.0710 0.2205 0.1165 0.0710 0.2205 0.1165 -1 2 -2 0.0
H11 -0.0343 -0.4417 -0.1010 -0.0343 -0.4417 -0.1010 -4 -13 -6 0.0
H12 0.2005 0.0274 0.0983 0.2005 0.0274 0.0983 9 2 0 0.0
H13 0.1904 -0.1512 0.1496 0.1904 -0.1512 0.1496 -17 6 0 0.0
H14 0.0738 -0.0430 -0.2540 0.0708 -0.0360 -0.2337 -544 1238 3696 42.7
H15 -0.0149 0.1833 -0.2042 -0.0149 0.1833 -0.2042 -3 14 12 0.0
H16 -0.1851 0.1417 0.2013 -0.1851 0.1417 0.2013 -6 -1 -3 0.0
H17 -0.2401 0.0762 0.0443 -0.2401 0.0762 0.0443 -12 0 -14 0.0
H18 -0.1037 -0.0014 0.1321 -0.1037 -0.0014 0.1321 -10 16 -5 0.0

Sum of the work: 42.7 kJ/mol. Energy above the relaxed shape: 52.5 kJ/mol

C=CCOC(=O)CCO

atom x y z x0 y0 z0 Fx Fy Fz work
C1 0.2626 0.2041 -0.1993 0.2652 0.2074 -0.2002 3525 1951 -1512 8.5
C2 0.1761 0.2084 -0.1061 0.1742 0.2054 -0.1031 -3223 -1078 2418 8.3
C3 0.0524 0.1217 -0.1085 0.0519 0.1208 -0.1086 -998 678 -566 0.0
O4 0.0495 0.0423 0.0099 0.0491 0.0409 0.0117 -42 -541 751 1.1
C5 -0.0588 -0.0367 0.0265 -0.0590 -0.0368 0.0250 -113 637 -1167 0.9
O6 -0.1490 -0.0402 -0.0550 -0.1492 -0.0393 -0.0557 293 -14 340 -0.2
C7 -0.0553 -0.1182 0.1504 -0.0532 -0.1202 0.1499 1253 -1712 -421 3.1
C8 -0.1855 -0.1873 0.1777 -0.1866 -0.1869 0.1788 -1079 487 -724 0.3
O9 -0.2253 -0.2789 0.0772 -0.2229 -0.2790 0.0783 442 -761 1608 1.5
H10 0.3492 0.2721 -0.1989 0.3512 0.2726 -0.1951 -392 -401 193 -0.1
H11 0.2572 0.1479 -0.2859 0.2554 0.1444 -0.2875 -424 -1250 -1345 3.6
H12 0.1872 0.2684 -0.0185 0.1853 0.2687 -0.0160 119 417 313 0.3
H13 0.0515 0.0556 -0.1966 0.0522 0.0551 -0.1954 1 283 287 0.1
H14 -0.0435 0.1824 -0.1098 -0.0389 0.1810 -0.1115 1092 -526 -112 3.0
H15 -0.0244 -0.0584 0.2330 -0.0213 -0.0570 0.2327 224 495 614 0.6
H16 0.0245 -0.1988 0.1376 0.0240 -0.1959 0.1354 -797 1038 45 1.7
H17 -0.2644 -0.1133 0.1953 -0.2640 -0.1107 0.1917 13 115 -213 0.5
H18 -0.1809 -0.2424 0.2668 -0.1794 -0.2435 0.2716 343 -791 1159 3.5
H19 -0.2343 -0.2282 0.0001 -0.2339 -0.2272 -0.0021 -238 971 -1668 2.3

Sum of the work: 38.9 kJ/mol. Energy above the relaxed shape: 38.5 kJ/mol

O=C(C[N+](=O)[O-])OO

atom x y z x0 y0 z0 Fx Fy Fz work
O1 0.0114 0.0129 -0.1473 0.0131 0.0167 -0.1491 59 290 -1800 2.2
C2 0.0185 0.0488 -0.0355 0.0214 0.0480 -0.0336 767 169 2087 3.0
C3 -0.0305 -0.0349 0.0810 -0.0265 -0.0313 0.0855 2075 1867 2733 13.7
N4 -0.0655 -0.1680 0.0383 -0.0692 -0.1657 0.0382 -3928 663 -785 8.1
O5 -0.1929 -0.1786 0.0146 -0.1882 -0.1816 0.0176 3316 -608 431 9.4
O6 0.0230 -0.2478 0.0240 0.0189 -0.2484 0.0229 -112 -732 -158 0.5
O7 0.0776 0.1647 0.0110 0.0751 0.1630 0.0093 -443 -368 -824 1.6
O8 0.1194 0.2481 -0.1053 0.1181 0.2429 -0.1020 -376 -732 1201 4.1
H9 -0.1147 0.0209 0.1260 -0.1123 0.0174 0.1308 258 -762 -190 1.2
H10 0.0555 -0.0448 0.1620 0.0539 -0.0446 0.1572 -1687 251 -1674 5.4
H11 0.0962 0.1815 -0.1710 0.0956 0.1838 -0.1767 70 -38 -1020 2.8

Sum of the work: 52.0 kJ/mol. Energy above the relaxed shape: 55.2 kJ/mol